Computed electron affinities of radicals (isolated molecules, 298.15 K, from a machine-learned potential, ±0.6 kcal/mol):

radical,anion,electron affinity (kcal/mol)
CN(Cc1ccc(N)cc1)C(=O)[CH]S,CN(Cc1ccc(N)cc1)C(=O)[CH-]S,35.5
CN(Cc1ccc([NH])cc1)C(=O)CS,CN(Cc1ccc([NH-])cc1)C(=O)CS,46.2
COc1ccc([CH]C(=O)OO)cc1,COc1ccc([CH-]C(=O)OO)cc1,51.2
CN(Cc1ccc(N)cc1)C(=O)C[S],CN(Cc1ccc(N)cc1)C(=O)C[S-],58.6
COc1ccc(CC(=O)O[O])cc1,COc1ccc(CC(=O)O[O-])cc1,60.5
Cc1ccc(-c2ncccc2[O])cc1,Cc1ccc(-c2ncccc2[O-])cc1,61.6
C=COc1nc(C#Cc2ccnnc2)cc(C[N]C=O)n1,C=COc1nc(C#Cc2ccnnc2)cc(C[N-]C=O)n1,81.6